Calculated forces (±0.009 eV/Å), one bond to hydrogen stretched or pressed. Atoms in the order of the SMILES, hydrogens last

molecule	bond	relaxed length (Å)	length (Å)	force on H, away from its neighbour (eV/Å)	energy above the relaxed shape (eV)
FC(F)(F)O/C=C/[C@H]1C[C@@H]1c1cccs1	C8–H18	1.08	1.19	-2.74	0.16
C=C(C)CC(=O)Cc1ccc(C(F)(F)F)cc1	C7–H25	1.09	1.00	3.73	0.15